# Conformers, calculated (isolated molecules, atoms numbered as in the SMILES, hydrogens last, ±0.1 kcal/mol)

## CC(C)[C@@H]1COOC[C@@H]2CCC[C@@]21Cl

| conformer | shape | energy above the lowest (kcal/mol) |
| --- | --- | --- |
| 1 | C1-C2-C4-C5 73° | 0.00 |
| 2 | C1-C2-C4-C5 -144° | 1.83 |
| 3 | C1-C2-C4-C5 46° | 2.87 |
| 4 | C1-C2-C4-C5 -23° | 3.61 |
| 5 | C1-C2-C4-C5 -34° | 4.09 |

## CC(C)[C@@H]1COOC[C@H]2CCC[C@@]21Cl

| conformer | shape | energy above the lowest (kcal/mol) |
| --- | --- | --- |
| 1 | C1-C2-C4-C5 -9° | 0.00 |
| 2 | C1-C2-C4-C5 63° | 0.27 |
| 3 | C1-C2-C4-C5 42° | 1.67 |
| 4 | C1-C2-C4-C5 -151° | 2.19 |
| 5 | C1-C2-C4-C5 -46° | 2.41 |

## CC(C)[C@@H]1COOC[C@H]2CCC[C@]21Cl

| conformer | shape | energy above the lowest (kcal/mol) |
| --- | --- | --- |
| 1 | C1-C2-C4-C5 -54° | 0.00 |
| 2 | C1-C2-C4-C5 -92° | 0.88 |
| 3 | C1-C2-C4-C5 -12° | 1.44 |
| 4 | C1-C2-C4-C5 33° | 1.68 |
| 5 | C1-C2-C4-C5 84° | 2.01 |

## O=C(O)C[C@@H](O)[C@H](O)c1ccc([N+](=O)[O-])cc1

| conformer | shape | energy above the lowest (kcal/mol) |
| --- | --- | --- |
| 1 | O1-C2-O3-H18 -1°; O1-C2-C4-C5 -9°; C2-C4-C5-O6 61°; C4-C5-O6-H22 -64°; C4-C5-C7-O8 -177°; hydrogen bond O6-H···O1 2.07 Å; hydrogen bond O8-H···O6 2.12 Å | 0.00 |
| 2 | O1-C2-O3-H18 172°; O1-C2-C4-C5 -129°; C2-C4-C5-O6 -66°; C4-C5-O6-H22 165°; C4-C5-C7-O8 -173°; hydrogen bond O3-H···O6 1.84 Å; hydrogen bond O6-H···O8 2.11 Å | 2.09 |
| 3 | O1-C2-O3-H18 0°; O1-C2-C4-C5 32°; C2-C4-C5-O6 -49°; C4-C5-O6-H22 39°; C4-C5-C7-O8 62°; hydrogen bond O6-H···O1 1.91 Å | 2.11 |
| 4 | O1-C2-O3-H18 0°; O1-C2-C4-C5 37°; C2-C4-C5-O6 68°; C4-C5-O6-H22 177°; C4-C5-C7-O8 -177° | 3.33 |

## CP(C)CS(C)(=O)=O

| conformer | shape | energy above the lowest (kcal/mol) |
| --- | --- | --- |
| 1 | C1-P2-C4-S5 -175°; P2-C4-S5-C6 65° | 0.00 |
| 2 | C1-P2-C4-S5 -52°; P2-C4-S5-C6 180° | 1.10 |
| 3 | C1-P2-C4-S5 173°; P2-C4-S5-C6 174° | 1.83 |
| 4 | C1-P2-C4-S5 39°; P2-C4-S5-C6 -85° | 2.11 |
| 5 | C1-P2-C4-S5 102°; P2-C4-S5-C6 -52° | 2.84 |

## C1CC[C@@H]2CSCC[C@H]2C1

| conformer | shape | energy above the lowest (kcal/mol) |
| --- | --- | --- |
| 1 | C5 on C4 equatorial; C8 on C9 equatorial; C3 on C4 equatorial; C10 on C9 equatorial | 0.00 |
| 2 | differs in other angles | 5.81 |